Bond dissociation enthalpies, computed (gas phase, 298.15 K, machine-learned potential, ±0.5 kcal/mol):

Nc1cc2ccc(Cl)cc2o1:

bond	radicals formed	bond dissociation enthalpy (kcal/mol)
C-H	Nc1[c]c2ccc(Cl)cc2o1 + [H] (hydrogen atom)	121.1
C-H	Nc1cc2ccc(Cl)[c]c2o1 + [H] (hydrogen atom)	116.6
C-H	Nc1cc2c[c]c(Cl)cc2o1 + [H] (hydrogen atom)	114.6
C-H	Nc1cc2[c]cc(Cl)cc2o1 + [H] (hydrogen atom)	113.6
C-N	[NH2] (amino radical) + Clc1ccc2c[c]oc2c1	113.3
C-Cl	Nc1cc2cc[c]cc2o1 + [Cl] (chlorine atom)	97.1
N-H	[NH]c1cc2ccc(Cl)cc2o1 + [H] (hydrogen atom)	80.0

Nc1cc2ccc(F)cc2o1:

bond	radicals formed	bond dissociation enthalpy (kcal/mol)
C-F	Nc1cc2cc[c]cc2o1 + [F] (fluorine atom)	126.1
C-H	Nc1[c]c2ccc(F)cc2o1 + [H] (hydrogen atom)	121.0
C-H	Nc1cc2ccc(F)[c]c2o1 + [H] (hydrogen atom)	117.5
C-H	Nc1cc2c[c]c(F)cc2o1 + [H] (hydrogen atom)	115.4
C-H	Nc1cc2[c]cc(F)cc2o1 + [H] (hydrogen atom)	113.7
C-N	[NH2] (amino radical) + Fc1ccc2c[c]oc2c1	113.0
N-H	[NH]c1cc2ccc(F)cc2o1 + [H] (hydrogen atom)	79.5

Nc1cc2ccc(S)cc2o1:

bond	radicals formed	bond dissociation enthalpy (kcal/mol)
C-H	Nc1[c]c2ccc(S)cc2o1 + [H] (hydrogen atom)	121.0
C-H	Nc1cc2ccc(S)[c]c2o1 + [H] (hydrogen atom)	115.1
C-H	Nc1cc2[c]cc(S)cc2o1 + [H] (hydrogen atom)	113.3
C-H	Nc1cc2c[c]c(S)cc2o1 + [H] (hydrogen atom)	113.2
C-N	[NH2] (amino radical) + Sc1ccc2c[c]oc2c1	113.0
C-S	Nc1cc2cc[c]cc2o1 + [SH] (sulfanyl radical)	87.7
N-H	[NH]c1cc2ccc(S)cc2o1 + [H] (hydrogen atom)	78.8
S-H	Nc1cc2ccc([S])cc2o1 + [H] (hydrogen atom)	76.5

Nc1ccc2cc(Br)oc2c1:

bond	radicals formed	bond dissociation enthalpy (kcal/mol)
C-H	Nc1ccc2[c]c(Br)oc2c1 + [H] (hydrogen atom)	121.0
C-H	Nc1[c]c2oc(Br)cc2cc1 + [H] (hydrogen atom)	116.1
C-H	Nc1[c]cc2cc(Br)oc2c1 + [H] (hydrogen atom)	113.8
C-H	Nc1c[c]c2cc(Br)oc2c1 + [H] (hydrogen atom)	113.6
C-N	[NH2] (amino radical) + Brc1cc2cc[c]cc2o1	103.9
N-H	[NH]c1ccc2cc(Br)oc2c1 + [H] (hydrogen atom)	89.0
C-Br	Nc1ccc2c[c]oc2c1 + [Br] (bromine atom)	86.3

Nc1ccc2cc(C(=O)O)oc2c1:

bond	radicals formed	bond dissociation enthalpy (kcal/mol)
C-H	Nc1ccc2[c]c(C(=O)O)oc2c1 + [H] (hydrogen atom)	120.7
C-H	Nc1[c]c2oc(C(=O)O)cc2cc1 + [H] (hydrogen atom)	116.2
C-H	Nc1[c]cc2cc(C(=O)O)oc2c1 + [H] (hydrogen atom)	113.9
C-H	Nc1c[c]c2cc(C(=O)O)oc2c1 + [H] (hydrogen atom)	113.6
C-C	Nc1ccc2c[c]oc2c1 + O=[C]O	112.8
O-H	Nc1ccc2cc(C([O])=O)oc2c1 + [H] (hydrogen atom)	110.2
C-O	Nc1ccc2cc([C]=O)oc2c1 + [OH] (hydroxyl radical)	108.2
C-N	[NH2] (amino radical) + O=C(O)c1cc2cc[c]cc2o1	104.7
N-H	[NH]c1ccc2cc(C(=O)O)oc2c1 + [H] (hydrogen atom)	89.9

Nc1ccc2cc(C3CC3)oc2c1:

bond	radicals formed	bond dissociation enthalpy (kcal/mol)
C-C	Nc1ccc2c[c]oc2c1 + [CH]1CC1	121.6
C-H	Nc1ccc2[c]c(C3CC3)oc2c1 + [H] (hydrogen atom)	119.8
C-H	Nc1[c]c2oc(C3CC3)cc2cc1 + [H] (hydrogen atom)	115.6
C-H	Nc1[c]cc2cc(C3CC3)oc2c1 + [H] (hydrogen atom)	113.7
C-H	Nc1c[c]c2cc(C3CC3)oc2c1 + [H] (hydrogen atom)	113.2
C-H	Nc1ccc2cc(C3[CH]C3)oc2c1 + [H] (hydrogen atom)	109.0
C-N	[NH2] (amino radical) + [c]1ccc2cc(C3CC3)oc2c1	103.4
C-H	Nc1ccc2cc([C]3CC3)oc2c1 + [H] (hydrogen atom)	94.4
N-H	[NH]c1ccc2cc(C3CC3)oc2c1 + [H] (hydrogen atom)	87.0

Nc1ccc2cc(F)oc2c1:

bond	radicals formed	bond dissociation enthalpy (kcal/mol)
C-F	Nc1ccc2c[c]oc2c1 + [F] (fluorine atom)	131.2
C-H	Nc1ccc2[c]c(F)oc2c1 + [H] (hydrogen atom)	121.9
C-H	Nc1[c]c2oc(F)cc2cc1 + [H] (hydrogen atom)	116.0
C-H	Nc1[c]cc2cc(F)oc2c1 + [H] (hydrogen atom)	113.7
C-H	Nc1c[c]c2cc(F)oc2c1 + [H] (hydrogen atom)	113.5
C-N	[NH2] (amino radical) + Fc1cc2cc[c]cc2o1	103.6
N-H	[NH]c1ccc2cc(F)oc2c1 + [H] (hydrogen atom)	88.7

Nc1ccc2cc(N)oc2c1:

bond	radicals formed	bond dissociation enthalpy (kcal/mol)
C-H	Nc1ccc2[c]c(N)oc2c1 + [H] (hydrogen atom)	120.6
C-H	Nc1[c]c2oc(N)cc2cc1 + [H] (hydrogen atom)	115.5
C-H	Nc1[c]cc2cc(N)oc2c1 + [H] (hydrogen atom)	113.5
C-H	Nc1c[c]c2cc(N)oc2c1 + [H] (hydrogen atom)	113.2
C-N	Nc1ccc2c[c]oc2c1 + [NH2] (amino radical)	112.1
C-N	[NH2] (amino radical) + Nc1cc2cc[c]cc2o1	102.9
N-H	[NH]c1ccc2cc(N)oc2c1 + [H] (hydrogen atom)	86.3
N-H	[NH]c1cc2ccc(N)cc2o1 + [H] (hydrogen atom)	76.6